Enthalpies of isomers, computed (gas phase, 298.15 K)

C5H5BF3N5O6 (±0.013 eV):

isomer	relative enthalpy (eV)
O=C(O)/C(=N/O)ON(B(O)O)c1[nH]nnc1C(F)(F)F	0.000
O=C(O)/C(=N\O)ON(B(O)O)c1[nH]nnc1C(F)(F)F	0.122

C17H28N2O (±0.013 eV):

isomer	relative enthalpy (eV)
CO[C@@H]1CC[C@@H](C(C)C)[C@@H]2CN(C#C[C@@H]3CN3)C[C@H]2C1	0.000
CO[C@@H]1CC[C@@H](C(C)C)[C@@H]2CN(C#C[C@H]3CN3)C[C@@H]2C1	0.018
CO[C@@H]1CC[C@@H](C(C)C)[C@H]2CN(C#C[C@H]3CN3)C[C@@H]2C1	0.130
CO[C@@H]1CC[C@@H](C(C)C)[C@H]2CN(C#C[C@H]3CN3)C[C@H]2C1	0.169

C12H20BN7O4 (±0.04 eV):

isomer	relative enthalpy (eV)
CC(C)(C)C[C@@H](Nc1c[nH]c(B(O)O/C=N\O)n1)Oc1nnc[nH]1	0.000
C[C@@]1([C@@H](Oc2cn[nH]c2)B(O)O)C[C@H](CNc2nnno2)CCN1	0.781